# Conformers, computed (gas phase, atoms numbered as in the SMILES, hydrogens last, ±0.4 kJ/mol)

## OCC[C@H]1CSCS1

conformer	shape	relative energy (kJ/mol)
1	H9-O1-C2-C3 -62°; O1-C2-C3-C4 81°; C2-C3-C4-C5 -175°	0.0
2	H9-O1-C2-C3 175°; O1-C2-C3-C4 -60°; C2-C3-C4-C5 177°	0.6
3	H9-O1-C2-C3 -87°; O1-C2-C3-C4 72°; C2-C3-C4-C5 -63°	2.6
4	H9-O1-C2-C3 175°; O1-C2-C3-C4 -61°; C2-C3-C4-C5 176°	3.6
5	H9-O1-C2-C3 79°; O1-C2-C3-C4 -55°; C2-C3-C4-C5 -174°	3.8

## C1C[C@H]2COC[C@H]2N1

conformer	shape	relative energy (kJ/mol)
1	differs in other angles	0.0
2	differs in other angles	2.8
3	differs in other angles	8.0

## C=C/C=C(\C(=O)B(O)O)N(C)C

conformer	shape	relative energy (kJ/mol)
1	C1-C2-C3-C4 -180°; C3-C4-C5-O6 -38°; C4-C5-B7-O8 -175°; C5-B7-O8-H17 -1°; C5-B7-O9-H18 4°; hydrogen bond O8-H···O6 2.25 Å	0.0
2	C1-C2-C3-C4 -34°; C3-C4-C5-O6 138°; C4-C5-B7-O8 -15°; C5-B7-O8-H17 10°; C5-B7-O9-H18 1°; hydrogen bond O9-H···O6 2.28 Å	19.6
3	C1-C2-C3-C4 51°; C3-C4-C5-O6 49°; C4-C5-B7-O8 -8°; C5-B7-O8-H17 -4°; C5-B7-O9-H18 2°; hydrogen bond O9-H···O6 2.29 Å	24.0
4	C1-C2-C3-C4 -179°; C3-C4-C5-O6 -62°; C4-C5-B7-O8 -29°; C5-B7-O8-H17 -177°; C5-B7-O9-H18 177°	55.1